Calculated bond lengths and angles (isolated molecules, atoms numbered as in the SMILES, hydrogens last):

**Cc1cc(C(=O)Nc2cccc3cncnc23)cc(C(=O)O)n1**

bond: length (Å)
- C1-C2: 1.497
- C2:C3: 1.393
- C3:C4: 1.391
- C4-C5: 1.505
- C5=O6: 1.218
- C5-N7: 1.359
- N7-C8: 1.393
- C8:C9: 1.377
- C9:C10: 1.415
- C10:C11: 1.370
- C11:C12: 1.414
- C12:C13: 1.413
- C13:N14: 1.314
- N14:C15: 1.357
- C15:N16: 1.312
- N16:C17: 1.359
- C4:C18: 1.391
- C18:C19: 1.387
- C19-C20: 1.504
- C20=O21: 1.201
- C20-O22: 1.333
- C19:N23: 1.333
- N23:C2: 1.339
- C17:C8: 1.426
- C17:C12: 1.405

angle: value (degrees)
- C1-C2-C3: 122.0
- C1-C2-N23: 116.8
- C3-C2-N23: 121.2
- C2-C3-C4: 120.1
- C3-C4-C5: 117.0
- C3-C4-C18: 118.5
- C5-C4-C18: 124.5
- C4-C5-O6: 120.8
- C4-C5-N7: 114.9
- O6-C5-N7: 124.2
- C5-N7-C8: 127.7
- N7-C8-C9: 126.2
- N7-C8-C17: 114.5
- C9-C8-C17: 119.3

**C#C[C@H]1CC(=O)N(C=O)C1**

bond: length (Å)
- C1#C2: 1.205
- C2-C3: 1.456
- C3-C4: 1.534
- C4-C5: 1.514
- C5=O6: 1.205
- C5-N7: 1.395
- N7-C8: 1.379
- C8=O9: 1.207
- N7-C10: 1.455
- C10-C3: 1.539

angle: value (degrees)
- C1-C2-C3: 179.0
- C2-C3-C4: 114.5
- C2-C3-C10: 113.1
- C4-C3-C10: 103.4
- C3-C4-C5: 103.8
- C4-C5-O6: 128.1
- C4-C5-N7: 106.7
- O6-C5-N7: 125.2
- C5-N7-C8: 123.5
- C5-N7-C10: 113.4
- C8-N7-C10: 122.9
- N7-C8-O9: 122.7
- N7-C10-C3: 102.3

**[SiH3]CC[C@H]([SiH3])Cl**

bond: length (Å)
- Si1-C2: 1.871
- C2-C3: 1.528
- C3-C4: 1.524
- C4-Si5: 1.883
- C4-Cl6: 1.805

angle: value (degrees)
- Si1-C2-C3: 112.9
- C2-C3-C4: 114.1
- C3-C4-Si5: 113.8
- C3-C4-Cl6: 110.4
- Si5-C4-Cl6: 106.5

**CO[C@H]1CC[C@H](Cl)[C@H](C)CC[C@H]1OC(F)(F)F**

bond: length (Å)
- C1-O2: 1.412
- O2-C3: 1.412
- C3-C4: 1.542
- C4-C5: 1.532
- C5-C6: 1.521
- C6-Cl7: 1.809
- C6-C8: 1.526
- C8-C9: 1.523
- C8-C10: 1.538
- C10-C11: 1.536
- C11-C12: 1.520
- C12-O13: 1.453
- O13-C14: 1.330
- C14-F15: 1.343
- C14-F16: 1.344
- C14-F17: 1.320
- C12-C3: 1.523

angle: value (degrees)
- C1-O2-C3: 112.7
- O2-C3-C4: 112.7
- O2-C3-C12: 108.2
- C4-C3-C12: 113.8
- C3-C4-C5: 115.9
- C4-C5-C6: 116.9
- C5-C6-Cl7: 106.9
- C5-C6-C8: 118.3
- Cl7-C6-C8: 108.4
- C6-C8-C9: 113.4
- C6-C8-C10: 113.5
- C9-C8-C10: 109.5
- C8-C10-C11: 117.3
- C10-C11-C12: 113.4

**CO[C@H]1CC[C@H](Cl)[C@H](C)CC[C@@H]1OC(F)(F)F**

bond: length (Å)
- C1-O2: 1.414
- O2-C3: 1.416
- C3-C4: 1.532
- C4-C5: 1.531
- C5-C6: 1.518
- C6-Cl7: 1.809
- C6-C8: 1.527
- C8-C9: 1.523
- C8-C10: 1.537
- C10-C11: 1.534
- C11-C12: 1.520
- C12-O13: 1.456
- O13-C14: 1.332
- C14-F15: 1.321
- C14-F16: 1.340
- C14-F17: 1.343
- C12-C3: 1.534

angle: value (degrees)
- C1-O2-C3: 113.4
- O2-C3-C4: 109.6
- O2-C3-C12: 109.7
- C4-C3-C12: 115.9
- C3-C4-C5: 116.4
- C4-C5-C6: 116.5
- C5-C6-Cl7: 107.3
- C5-C6-C8: 118.0
- Cl7-C6-C8: 108.4
- C6-C8-C9: 113.1
- C6-C8-C10: 113.5
- C9-C8-C10: 109.5
- C8-C10-C11: 116.7
- C10-C11-C12: 115.7